Geometry, calculated (gas phase, Å, at the energy minimum)

31
C10H18O2S
H -1.3796 4.1138 -0.4298
C -1.5179 -2.0741 -0.5972
C 0.8843 -2.1601 -1.2756
C -0.8314 0.4256 1.0003
C 1.2202 -1.2304 2.4872
H 1.1313 -0.0230 0.2478
C -0.5009 3.6364 -0.8594
C -0.8365 1.7600 0.9880
H -1.3621 -2.8147 0.1854
H -2.3639 -1.4454 -0.3166
H -0.7788 2.8808 -1.5902
O 0.3940 -1.5404 1.4557
C 1.9427 -0.1244 2.6700
H 1.1076 -2.9079 -0.5172
C 0.1936 -0.5313 0.4607
H 0.1511 4.3827 -1.3065
C -0.2559 -1.2467 -0.8282
H 1.9675 0.7032 1.9785
S 0.4523 2.8493 0.4489
H 0.3573 0.4540 -2.0291
H 1.2383 -2.0439 3.1989
O 1.5372 2.0859 -0.2126
H -1.3757 0.4161 -1.6737
H -1.6811 -0.0584 1.4709
H 0.6096 -2.6738 -2.1976
H 1.7887 -1.5804 -1.4663
H 2.5562 -0.0680 3.5552
H -1.7865 -2.5966 -1.5160
H -1.6540 2.3098 1.4430
H -0.6999 -0.6977 -2.8627
C -0.5078 -0.2002 -1.9117
SMILES: C=CO[C@H](/C=C\[S@](C)=O)C(C)(C)C